# Conformers, calculated (gas phase, atoms numbered as in the SMILES, hydrogens last, ±0.004 eV)

## CSC[C@@H](C)C(C)(C)C

conformer: shape | ΔE (eV)
1: C1-S2-C3-C4 75°; S2-C3-C4-C5 72°; C3-C4-C6-C7 -53° | 0.000
2: C1-S2-C3-C4 180°; S2-C3-C4-C5 73°; C3-C4-C6-C7 -52° | 0.024
3: C1-S2-C3-C4 -102°; S2-C3-C4-C5 63°; C3-C4-C6-C7 59° | 0.061
4: C1-S2-C3-C4 -73°; S2-C3-C4-C5 137°; C3-C4-C6-C7 -69° | 0.085
5: C1-S2-C3-C4 -177°; S2-C3-C4-C5 135°; C3-C4-C6-C7 -69° | 0.094

## C[C@@H](O)/C=C/c1ccc(F)cc1

1: C1-C2-O3-H17 175°; C1-C2-C4-C5 123°; C4-C5-C6-C7 -176° | 0.000
2: C1-C2-O3-H17 -177°; C1-C2-C4-C5 -108°; C4-C5-C6-C7 174° | 0.030
3: C1-C2-O3-H17 70°; C1-C2-C4-C5 1°; C4-C5-C6-C7 -172° | 0.052
4: C1-C2-O3-H17 -50°; C1-C2-C4-C5 113°; C4-C5-C6-C7 -170° | 0.065
5: C1-C2-O3-H17 58°; C1-C2-C4-C5 120°; C4-C5-C6-C7 12° | 0.078

## CC(=O)C(=O)Cc1ccncc1

1: C1-C2-C4-O5 9°; C2-C4-C6-C7 80°; C4-C6-C7-C8 -98° | 0.000
2: C1-C2-C4-O5 0°; C2-C4-C6-C7 180°; C4-C6-C7-C8 89° | 0.042
3: C1-C2-C4-O5 -1°; C2-C4-C6-C7 -175°; C4-C6-C7-C8 110° | 0.043

## O=CN(c1nnc[nH]1)S(=O)(=O)c1cnns1

1: O1-C2-N3-C4 4°; C2-N3-C4-N5 166°; C2-N3-S9-O10 132°; N3-S9-C12-C13 114°; hydrogen bond N8-H···O1 2.06 Å | 0.000
2: O1-C2-N3-C4 4°; C2-N3-C4-N5 167°; C2-N3-S9-O10 133°; N3-S9-C12-C13 -91°; hydrogen bond N8-H···O1 2.04 Å | 0.039
3: O1-C2-N3-C4 -4°; C2-N3-C4-N5 -169°; C2-N3-S9-O10 -1°; N3-S9-C12-C13 92°; hydrogen bond N8-H···O1 2.02 Å | 0.040
4: O1-C2-N3-C4 -158°; C2-N3-C4-N5 27°; C2-N3-S9-O10 180°; N3-S9-C12-C13 -103° | 0.104

## C=C[C@@H](N/C=C\O)C(=O)OC

1: C1-C2-C3-N4 129°; C2-C3-N4-C5 -175°; C3-N4-C5-C6 115°; C5-C6-O7-H19 2°; C2-C3-C8-O9 -91° | 0.000
2: C1-C2-C3-N4 -7°; C2-C3-N4-C5 -123°; C3-N4-C5-C6 68°; C5-C6-O7-H19 10°; C2-C3-C8-O9 -116°; hydrogen bond N4-H···O9 2.19 Å | 0.029
3: C1-C2-C3-N4 115°; C2-C3-N4-C5 70°; C3-N4-C5-C6 -112°; C5-C6-O7-H19 0°; C2-C3-C8-O9 3° | 0.089
4: C1-C2-C3-N4 -113°; C2-C3-N4-C5 -173°; C3-N4-C5-C6 45°; C5-C6-O7-H19 -176°; C2-C3-C8-O9 -91° | 0.146
5: C1-C2-C3-N4 -14°; C2-C3-N4-C5 -177°; C3-N4-C5-C6 136°; C5-C6-O7-H19 -174°; C2-C3-C8-O9 -112° | 0.153

## CN[C@@](N)(CO)OC(=O)n1cnnc1O

1: C1-N2-C3-N4 174°; N2-C3-N4-H20 31°; N2-C3-C5-O6 -172°; C3-C5-O6-H24 -72°; N2-C3-O7-C8 55°; hydrogen bond N2-H···O9 2.23 Å; hydrogen bond O15-H···O9 1.84 Å | 0.000
2: C1-N2-C3-N4 63°; N2-C3-N4-H20 171°; N2-C3-C5-O6 56°; C3-C5-O6-H24 -177°; N2-C3-O7-C8 174°; hydrogen bond N4-H···O9 2.25 Å | 0.086
3: C1-N2-C3-N4 57°; N2-C3-N4-H20 -48°; N2-C3-C5-O6 56°; C3-C5-O6-H24 -171°; N2-C3-O7-C8 177°; hydrogen bond N4-H···O9 2.18 Å | 0.105
4: C1-N2-C3-N4 60°; N2-C3-N4-H20 44°; N2-C3-C5-O6 173°; C3-C5-O6-H24 48°; N2-C3-O7-C8 -60° | 0.113
5: C1-N2-C3-N4 60°; N2-C3-N4-H20 -81°; N2-C3-C5-O6 52°; C3-C5-O6-H24 -178°; N2-C3-O7-C8 -39°; hydrogen bond O15-H···O9 1.84 Å | 0.157